Calculated binding of pairs of molecules (isolated molecules, best geometry found, against the relaxed molecules far apart, from a machine-learned potential, ±0.1 kcal/mol)

{"pair": "hydrogen bromide (Br) with butane (CCCC)", "energy_gained_on_contact_kcal_per_mol": 1.7}
{"pair": "methanol (CO) with isobutane (CC(C)C)", "energy_gained_on_contact_kcal_per_mol": 2.1}
{"pair": "SC#CCCl with acetylene (C#C)", "energy_gained_on_contact_kcal_per_mol": 3.3}
{"pair": "NCC/C=N/O with 2-pyridone (O=c1cccc[nH]1)", "energy_gained_on_contact_kcal_per_mol": 9.5}